Geometry (computed, gas phase, Å, at the energy minimum)

21
C7H10O4
H -0.822 0.639 -1.111
H 1.801 2.581 0.898
H -0.127 1.270 -2.603
H -0.216 -1.187 2.709
H -1.654 -0.194 2.549
O -0.268 0.015 1.017
H 1.189 -0.889 -0.914
O -0.073 -1.457 -2.455
C 0.110 0.829 -1.635
H 1.641 -0.401 -2.549
O -1.600 -2.110 0.098
C 0.801 -0.520 -1.866
C 1.126 1.849 0.478
H 1.591 2.446 -1.434
C -1.624 -1.907 1.286
H -2.187 -2.570 1.964
C 0.444 1.054 1.514
H -0.699 -1.719 -1.773
C -0.923 -0.777 1.982
C 0.979 1.764 -0.853
O 0.514 1.282 2.697
SMILES: O=CCOC(=O)/C=C\CCO